## Calculated geometry (gas phase, Å, at the energy minimum)

23
C10H9ClO3
C 0.6057 -0.9200 -0.1422
H -0.0726 -1.6958 -4.0027
C 1.8917 -0.8283 1.8932
C 0.3186 -1.6241 -1.4206
H 2.0988 -2.3512 0.3766
O 0.8918 -2.6197 -1.7873
H 1.4276 0.8186 3.2036
C -0.4940 2.0774 1.9051
H -2.0495 3.4850 1.5551
H -1.7394 -1.0784 -3.8221
O -0.2859 2.5614 2.9971
C 0.2254 0.8587 1.4399
C 1.2126 0.3210 2.2691
H -2.2307 1.9882 0.5997
C -0.0734 0.2377 0.2290
C -1.5289 2.7163 0.9967
C -0.9551 -1.6732 -3.3693
H -1.2938 -2.6902 -3.1930
H 2.6547 -1.2403 2.5373
C 1.5875 -1.4525 0.6893
O -0.6545 -1.0293 -2.1256
H -0.8160 0.6431 -0.4405
Cl -0.7206 3.4954 -0.3884
SMILES: COC(=O)c1cccc(C(=O)CCl)c1